Reaction enthalpies from bond strengths, calculated (gas phase, 298.15 K, bond dissociation enthalpies in kJ/mol, from a machine-learned potential, ±2 kJ/mol):

C#CCCOS(=O)(=O)O + chlorine (ClCl) → chloroacetylene (C#CCl) + O=S(=O)(O)OCCCl
Broken: C-C in C#CCCOS(=O)(=O)O 524, Cl-Cl in chlorine (ClCl) 242
Formed: C-Cl in chloroacetylene (C#CCl) 459, C-Cl in O=S(=O)(O)OCCCl 352
ΔH = 766 - 811 = -45 kJ/mol

Nc1cc(N)sn1 + hydrogen peroxide (OO) → Nc1cc(NO)ns1 + water (O)
Broken: N-H in Nc1cc(N)sn1 386, O-O in hydrogen peroxide (OO) 210
Formed: N-O in Nc1cc(NO)ns1 211, H-O in water (O) 496
ΔH = 596 - 707 = -111 kJ/mol